Conformers of CO[C@@H]1C=CC1, computed (gas phase, atoms numbered as in the SMILES, hydrogens last, ±0.1 kcal/mol)

conformer	shape	ΔE (kcal/mol)
1	C1-O2-C3-C4 176°	0.00
2	C1-O2-C3-C4 41°	0.84